## Electron affinities of radicals, calculated (isolated molecules, 298.15 K, ±3 kJ/mol)

radical: anion, electron affinity (kJ/mol)
[CH2]S(=O)(=O)C(O)C(=O)OCc1ccccc1: [CH2-]S(=O)(=O)C(O)C(=O)OCc1ccccc1, 281.5
CS(=O)(=O)[C](O)C(=O)OCc1ccccc1: CS(=O)(=O)[C-](O)C(=O)OCc1ccccc1, 244.5